## Bond dissociation enthalpies of C=C(OCS(N)(=O)=O)c1ncn[nH]1 (calculated, isolated molecules, 298.15 K, ±2 kJ/mol)

bond	radicals formed	bond dissociation enthalpy (kJ/mol)
C-O	C=[C]c1ncn[nH]1 + NS(=O)(=O)C[O]	411
C-O	C=C([O])c1ncn[nH]1 + [CH2]S(N)(=O)=O	255
C-S	[CH2]OC(=C)c1ncn[nH]1 + N[S](=O)=O	286
N-S	C=C(OC[S](=O)=O)c1ncn[nH]1 + amino radical, [NH2]	322
C-C	C=[C]OCS(N)(=O)=O + [c]1ncn[nH]1	521
C-H	[CH]=C(OCS(N)(=O)=O)c1ncn[nH]1 + hydrogen atom, [H]	478
C-H	C=C(O[CH]S(N)(=O)=O)c1ncn[nH]1 + hydrogen atom, [H]	406
N-H	C=C(OCS([NH])(=O)=O)c1ncn[nH]1 + hydrogen atom, [H]	450
C-H	C=C(OCS(N)(=O)=O)c1n[c]n[nH]1 + hydrogen atom, [H]	494
N-H	C=C(OCS(N)(=O)=O)C1=NC=N[N]1 + hydrogen atom, [H]	426